Computed electron affinities of radicals (gas phase, 298.15 K, machine-learned potential, ±0.4 kcal/mol):

radical: anion | electron affinity (kcal/mol)
[O]c1nc(Cl)c[nH]1: [O-]c1nc(Cl)c[nH]1 | 54.3
OC1=NC(Cl)=C[N]1: Oc1nc(Cl)c[n-]1 | 59.7
[O]c1nc(S)c[nH]1: [O-]c1nc(S)c[nH]1 | 50.7
Oc1nc([S])c[nH]1: Oc1nc([S-])c[nH]1 | 43.3
OC1=NC(S)=C[N]1: Oc1nc(S)c[n-]1 | 55.3
[O]c1ncc[nH]1: [O-]c1ncc[nH]1 | 46.5
OC1=NC=C[N]1: Oc1ncc[n-]1 | 53.0